**Conformers of CCOC[C@@H]1CN(CC)C[C@@]1(C(C)=O)C(O)O, calculated (isolated molecules, atoms numbered as in the SMILES, hydrogens last, from a machine-learned potential, ±0.4 kJ/mol)**

| conformer | shape | relative energy (kJ/mol) |
| --- | --- | --- |
| 1 | C1-C2-O3-C4 70°; C2-O3-C4-C5 162°; O3-C4-C5-C6 69°; C6-N7-C8-C9 66°; C10-C11-C12-C13 11°; hydrogen bond O16-H···N7 1.90 Å | 0.00 |
| 2 | C1-C2-O3-C4 -174°; C2-O3-C4-C5 -76°; O3-C4-C5-C6 -51°; C6-N7-C8-C9 66°; C10-C11-C12-C13 12°; hydrogen bond O16-H···N7 1.88 Å | 13.64 |
| 3 | C1-C2-O3-C4 177°; C2-O3-C4-C5 169°; O3-C4-C5-C6 56°; C6-N7-C8-C9 -65°; C10-C11-C12-C13 -14°; hydrogen bond O16-H···O14 1.87 Å | 15.91 |
| 4 | C1-C2-O3-C4 174°; C2-O3-C4-C5 67°; O3-C4-C5-C6 172°; C6-N7-C8-C9 65°; C10-C11-C12-C13 -14°; hydrogen bond O16-H···N7 1.92 Å | 16.27 |
| 5 | C1-C2-O3-C4 -177°; C2-O3-C4-C5 79°; O3-C4-C5-C6 178°; C6-N7-C8-C9 175°; C10-C11-C12-C13 134°; hydrogen bond O17-H···N7 1.87 Å | 17.36 |